Distorted molecules: calculated forces (eV/Å, ±0.009) and positions (Å); atoms in the order of the SMILES, hydrogens last

C#CC[C@@H]1C=C[C@@H](OC(F)(F)F)C=C1

Energy above the relaxed shape: 7.53 eV

atom  Fx (eV/Å)  Fy (eV/Å)  Fz (eV/Å)  x (Å)  y (Å)  z (Å)
C1    -7.14      15.12      4.90       -0.17  4.10   1.98
C2    7.94       -14.15     -3.81      0.26   3.10   1.77
C3    2.39       3.97       4.43       1.08   1.79   1.31
C4    -2.99      -8.43      0.96       0.71   1.49   -0.05
C5    11.28      5.05       -0.97      -0.88  1.06   0.01
C6    -5.84      -15.24     -3.26      -1.16  -0.07  -0.23
C7    -4.76      -0.04      4.81       -0.28  -1.45  -0.54
O8    1.07       6.55       -1.65      -0.58  -2.13  -1.70
C9    0.87       -7.90      6.55       -1.29  -3.10  -1.85
F10   -0.06      0.10       -1.24      -0.40  -4.20  -1.24
F11   -0.78      2.33       -1.48      -2.32  -3.46  -1.01
F12   -1.72      -0.89      -4.05      -1.46  -3.40  -3.03
C13   3.52       2.06       -2.10      1.06   -1.23  -0.45
C14   1.13       2.44       0.89       1.46   0.04   -0.37
H15   1.45       -2.93      -1.87      -0.65  5.08   2.48
H16   -0.82      -0.39      -1.57      1.00   1.12   2.21
H17   -2.81      0.52       -0.56      2.30   1.93   1.43
H18   0.51       2.34       -1.93      1.03   2.09   -0.80
H19   -5.72      6.85       2.30       -1.39  1.78   0.26
H20   2.09       1.22       0.32       -2.28  -0.48  -0.26
H21   -0.96      1.27       -1.22      -0.42  -2.21  0.34
H22   0.65       0.30       0.77       1.64   -2.05  -0.87
H23   0.70       -0.15      -0.21      2.51   0.25   -0.35

Bond to hydrogen, length, relaxed length, force on H away from its neighbour:
C1–H15 1.20 1.06 -3.75
C3–H16 1.12 1.09 -0.97
C3–H17 1.23 1.09 -2.77
C4–H18 1.01 1.10 2.98
C5–H19 0.92 1.08 9.19
C6–H20 1.19 1.08 -2.39
C7–H21 1.17 1.09 -1.63
C13–H22 1.09 1.08 -0.18
C14–H23 1.07 1.09 0.65

C=CN(C)CC(F)(F)F

Energy above the relaxed shape: 1.52 eV

atom  Fx (eV/Å)  Fy (eV/Å)  Fz (eV/Å)  x (Å)  y (Å)  z (Å)
C1    3.21       6.22       -0.90      1.26   -2.15  0.30
C2    0.45       -2.03      -1.54      1.17   -0.77  -0.03
N3    -1.15      -3.34      2.55       0.06   -0.14  -0.66
C4    -0.09      -0.45      -4.51      -1.18  -0.92  -0.39
C5    3.15       2.09       -0.87      -0.07  1.24   -0.54
C6    0.06       -5.98      3.72       -0.35  1.89   0.75
F7    0.82       1.50       -0.32      -1.55  1.33   1.22
F8    -1.20      1.43       -1.58      0.58   1.42   1.74
F9    -0.22      2.71       0.18       -0.39  3.14   0.73
H10   -0.44      -0.43      0.17       2.29   -2.42  0.50
H11   -2.60      -2.14      0.43       0.47   -2.73  0.45
H12   -0.17      -0.83      0.75       2.05   -0.12  -0.24
H13   0.07       0.20       1.71       -1.45  -1.21  0.58
H14   0.15       -0.49      0.61       -1.98  -0.33  -0.89
H15   0.15       1.63       0.93       -1.13  -1.91  -1.00
H16   -0.52      0.27       -1.26      -0.85  1.62   -1.14
H17   -1.67      -0.35      -0.07      0.97   1.68   -0.82

Bond to hydrogen, length, relaxed length, force on H away from its neighbour:
C1–H10 1.08 1.08 -0.28
C1–H11 0.99 1.09 3.39
C2–H12 1.11 1.09 -0.76
C4–H13 1.05 1.09 1.51
C4–H14 1.11 1.08 -0.64
C4–H15 1.16 1.09 -1.87
C5–H16 1.05 1.09 1.20
C5–H17 1.16 1.09 -1.61